# Conformers of NS(=O)(=O)[C@H]1CN[C@]2(O)N[C@H](B(O)O)[C@@H](F)C[C@H]12 (computed, isolated molecules, atoms numbered as in the SMILES, hydrogens last, from a machine-learned potential, ±0.4 kJ/mol)

{"conformer": "1", "shape": "H19-N1-S2-O3 132°; N1-S2-C5-C6 -56°; N7-C8-O9-H25 -63°; N10-C11-B12-O13 26°; C11-B12-O13-H28 178°; N7 on C8 equatorial; O9 on C8 axial; B12 on C11 equatorial; F16 on C15 equatorial; C5 on C18 axial", "energy_above_the_lowest_kj_per_mol": 0.00}
{"conformer": "2", "shape": "H19-N1-S2-O3 -7°; N1-S2-C5-C6 60°; N7-C8-O9-H25 41°; N10-C11-B12-O13 26°; C11-B12-O13-H28 178°; N7 on C8 equatorial; O9 on C8 axial; B12 on C11 equatorial; F16 on C15 equatorial; C5 on C18 axial", "energy_above_the_lowest_kj_per_mol": 5.58}
{"conformer": "3", "shape": "H19-N1-S2-O3 -178°; N1-S2-C5-C6 61°; N7-C8-O9-H25 43°; N10-C11-B12-O13 -156°; C11-B12-O13-H28 2°; N7 on C8 equatorial; O9 on C8 axial; B12 on C11 equatorial; F16 on C15 equatorial; C5 on C18 axial", "energy_above_the_lowest_kj_per_mol": 12.14}
{"conformer": "4", "shape": "H19-N1-S2-O3 131°; N1-S2-C5-C6 -55°; N7-C8-O9-H25 -59°; N10-C11-B12-O13 -12°; C11-B12-O13-H28 -5°; N7 on C8 equatorial; O9 on C8 axial; B12 on C11 equatorial; F16 on C15 equatorial; C5 on C18 axial", "energy_above_the_lowest_kj_per_mol": 16.94}
{"conformer": "5", "shape": "H19-N1-S2-O3 126°; N1-S2-C5-C6 60°; N7-C8-O9-H25 42°; N10-C11-B12-O13 57°; C11-B12-O13-H28 -178°; N7 on C8 equatorial; O9 on C8 axial; B12 on C11 equatorial; F16 on C15 equatorial; C5 on C18 axial", "energy_above_the_lowest_kj_per_mol": 34.73}